## Computed conformers (isolated molecules, atoms numbered as in the SMILES, hydrogens last, ±0.1 kcal/mol)

### C=C[C@H](O/C=C\N)c1ccccc1

conformer	shape	relative energy (kcal/mol)
1	C1-C2-C3-O4 -124°; C2-C3-O4-C5 171°; C3-O4-C5-C6 -160°; C5-C6-N7-H20 146°; C2-C3-C8-C9 -91°	0.00
2	C1-C2-C3-O4 0°; C2-C3-O4-C5 173°; C3-O4-C5-C6 168°; C5-C6-N7-H20 145°; C2-C3-C8-C9 -99°	0.11
3	C1-C2-C3-O4 -123°; C2-C3-O4-C5 174°; C3-O4-C5-C6 157°; C5-C6-N7-H20 -15°; C2-C3-C8-C9 82°	0.26
4	C1-C2-C3-O4 -121°; C2-C3-O4-C5 68°; C3-O4-C5-C6 142°; C5-C6-N7-H20 17°; C2-C3-C8-C9 -81°	0.26
5	C1-C2-C3-O4 -122°; C2-C3-O4-C5 69°; C3-O4-C5-C6 145°; C5-C6-N7-H20 17°; C2-C3-C8-C9 -96°	0.30

### C=C[C@H](O/C=C/NC(C)=O)C(F)F

conformer	shape	relative energy (kcal/mol)
1	C1-C2-C3-O4 -1°; C2-C3-O4-C5 143°; C3-O4-C5-C6 -141°; C5-C6-N7-C8 -178°; C6-N7-C8-C9 180°	0.00
2	C1-C2-C3-O4 -120°; C2-C3-O4-C5 71°; C3-O4-C5-C6 169°; C5-C6-N7-C8 3°; C6-N7-C8-C9 -179°	0.05
3	C1-C2-C3-O4 -131°; C2-C3-O4-C5 164°; C3-O4-C5-C6 149°; C5-C6-N7-C8 4°; C6-N7-C8-C9 -178°	0.52
4	C1-C2-C3-O4 -130°; C2-C3-O4-C5 157°; C3-O4-C5-C6 0°; C5-C6-N7-C8 -178°; C6-N7-C8-C9 -177°	0.67
5	C1-C2-C3-O4 -133°; C2-C3-O4-C5 145°; C3-O4-C5-C6 -140°; C5-C6-N7-C8 -179°; C6-N7-C8-C9 -178°	1.08

### C=C[C@H](O/C=C/NC(C)=O)N(C)C

conformer	shape	relative energy (kcal/mol)
1	C1-C2-C3-O4 0°; C2-C3-O4-C5 86°; C3-O4-C5-C6 -14°; C5-C6-N7-C8 -178°; C6-N7-C8-C9 179°	0.00
2	C1-C2-C3-O4 0°; C2-C3-O4-C5 82°; C3-O4-C5-C6 -163°; C5-C6-N7-C8 -178°; C6-N7-C8-C9 -180°	0.75
3	C1-C2-C3-O4 -137°; C2-C3-O4-C5 163°; C3-O4-C5-C6 8°; C5-C6-N7-C8 -178°; C6-N7-C8-C9 177°	1.41
4	C1-C2-C3-O4 -137°; C2-C3-O4-C5 170°; C3-O4-C5-C6 -154°; C5-C6-N7-C8 -179°; C6-N7-C8-C9 177°	1.45
5	C1-C2-C3-O4 -121°; C2-C3-O4-C5 74°; C3-O4-C5-C6 -157°; C5-C6-N7-C8 -2°; C6-N7-C8-C9 179°	1.96

### C=C[C@H](O/C=C\NC(C)=O)N(C)C

conformer	shape	relative energy (kcal/mol)
1	C1-C2-C3-O4 -11°; C2-C3-O4-C5 139°; C3-O4-C5-C6 163°; C5-C6-N7-C8 -180°; C6-N7-C8-C9 -179°	0.00
2	C1-C2-C3-O4 -136°; C2-C3-O4-C5 138°; C3-O4-C5-C6 49°; C5-C6-N7-C8 -177°; C6-N7-C8-C9 -179°; hydrogen bond N7-H···N11 1.91 Å	0.40
3	C1-C2-C3-O4 4°; C2-C3-O4-C5 172°; C3-O4-C5-C6 -159°; C5-C6-N7-C8 180°; C6-N7-C8-C9 -180°	1.49
4	C1-C2-C3-O4 -2°; C2-C3-O4-C5 83°; C3-O4-C5-C6 -171°; C5-C6-N7-C8 -177°; C6-N7-C8-C9 -1°	1.51
5	C1-C2-C3-O4 -110°; C2-C3-O4-C5 -65°; C3-O4-C5-C6 157°; C5-C6-N7-C8 180°; C6-N7-C8-C9 -179°	1.69

### C=C[C@H](O/C=C/NC(C)=O)SC

conformer	shape	relative energy (kcal/mol)
1	C1-C2-C3-O4 7°; C2-C3-O4-C5 170°; C3-O4-C5-C6 -149°; C5-C6-N7-C8 -178°; C6-N7-C8-C9 178°	0.00
2	C1-C2-C3-O4 5°; C2-C3-O4-C5 161°; C3-O4-C5-C6 3°; C5-C6-N7-C8 177°; C6-N7-C8-C9 -179°	0.45
3	C1-C2-C3-O4 -131°; C2-C3-O4-C5 80°; C3-O4-C5-C6 -4°; C5-C6-N7-C8 179°; C6-N7-C8-C9 178°	1.67
4	C1-C2-C3-O4 -122°; C2-C3-O4-C5 -61°; C3-O4-C5-C6 144°; C5-C6-N7-C8 179°; C6-N7-C8-C9 177°	1.85
5	C1-C2-C3-O4 -132°; C2-C3-O4-C5 161°; C3-O4-C5-C6 3°; C5-C6-N7-C8 176°; C6-N7-C8-C9 -179°	1.87

### C=C[C@H](O/C=C\NC(C)=O)SC

conformer	shape	relative energy (kcal/mol)
1	C1-C2-C3-O4 -6°; C2-C3-O4-C5 -71°; C3-O4-C5-C6 -172°; C5-C6-N7-C8 179°; C6-N7-C8-C9 180°	0.00
2	C1-C2-C3-O4 -127°; C2-C3-O4-C5 171°; C3-O4-C5-C6 -163°; C5-C6-N7-C8 -179°; C6-N7-C8-C9 -180°	0.43
3	C1-C2-C3-O4 -122°; C2-C3-O4-C5 -63°; C3-O4-C5-C6 159°; C5-C6-N7-C8 178°; C6-N7-C8-C9 -178°	0.53
4	C1-C2-C3-O4 8°; C2-C3-O4-C5 76°; C3-O4-C5-C6 -158°; C5-C6-N7-C8 177°; C6-N7-C8-C9 180°	0.71
5	C1-C2-C3-O4 -133°; C2-C3-O4-C5 167°; C3-O4-C5-C6 -166°; C5-C6-N7-C8 180°; C6-N7-C8-C9 -177°	1.09